Vibrations of C#CN1CC[C@H](CC)CC1=O, C9H13NO (computed, gas phase, harmonic)

Harmonic vibrations (cm^-1): 53, 80, 110, 128, 153, 196, 220, 261, 323, 374, 406, 435, 442, 493, 539, 569, 614, 662, 670, 700, 774, 832, 908, 941, 960, 1011, 1025, 1071, 1086, 1133, 1155, 1178, 1193, 1244, 1268, 1274, 1302, 1315, 1329, 1357, 1366, 1400, 1415, 1421, 1447, 1468, 1493, 1495, 1509, 1516, 1528, 1760, 2205, 2999, 3022, 3028, 3032, 3037, 3040, 3063, 3098, 3104, 3109, 3114, 3122, 3474
Zero-point energy: 128.7 kcal/mol
Entropy at 298.15 K (vibrations below 60 cm^-1 counted as 60): 435.4 J/(mol K)
Rotational constants (GHz): 2.556, 0.636, 0.528